Proton affinities of Oc1cc2ccc(Cc3ccccc3)cc2o1 (computed, isolated molecules, 298.15 K, ±0.6 kcal/mol):

ion formed,atom,proton affinity (kcal/mol)
[OH2+]c1cc2ccc(Cc3ccccc3)cc2o1,O,169.9